**Isomers, calculated (isolated molecules, 298.15 K)**

**C16H24N6O (±1 kcal/mol)**

isomer	ΔH relative to the lowest isomer listed (kcal/mol)
Cn1cc(CC(=O)N[C@H]2CC[C@@H]3NCCCN[C@@H]3C2)nc1C#N	0.0
C#C[C@]12N[C@H]1C[C@H](N(C)C)[C@@]2(C)OC[C@@H]1CCNc2n[nH]nc21	95.6

**C7H15BO3Si (±0.2 kcal/mol)**

isomer	ΔH relative to the lowest isomer listed (kcal/mol)
C[Si](C)(C)CC(=O)/C=C\B(O)O	0.0
C[Si](C)(C)CC(=O)/C=C/B(O)O	3.6

**C13H18N2O3 (±0.3 kcal/mol)**

isomer	ΔH relative to the lowest isomer listed (kcal/mol)
CC(C)(C)c1coc(C(=O)NC2(/C=N/O)CC2)c1	0.0
CC(C)(C)c1coc(C(=O)NC2(/C=N\O)CC2)c1	1.4

**C9H9N3O2 (±0.6 kcal/mol)**

isomer	ΔH relative to the lowest isomer listed (kcal/mol)
CCc1ccc2nc([N+](=O)[O-])[nH]c2c1	0.0
CC(C)c1cc(C#N)nc([N+](=O)[O-])c1	15.1